## Heats of reaction (calculated, isolated molecules, 298.15 K, ±0.019 to 0.06 eV)

| reaction | ΔH (eV) |
| --- | --- |
| CCCCc1cccc(C=O)c1 + chlorine, ClCl → CCCCc1ccc(Cl)c(C=O)c1 + hydrogen chloride, Cl | -1.187 |
| CCCCc1cccc(C=O)c1 + nitric acid, O[N+](=O)[O-] → CCCCc1ccc([N+](=O)[O-])c(C=O)c1 + water, O | -1.091 |
| CCCCc1cccc(C=O)c1 + chlorine, ClCl → CC(Cl)CCc1cccc(C=O)c1 + hydrogen chloride, Cl | -1.429 |
| CCCCc1cccc(C=O)c1 + hydrogen cyanide, C#N → CCCCc1cccc(C(O)C#N)c1 | -0.390 |
| O=C1CC(Cc2ccccc2)C(=O)O1 + nitric acid, O[N+](=O)[O-] → O=C1CC(Cc2ccccc2[N+](=O)[O-])C(=O)O1 + water, O | -1.227 |
| O=C1CC(Cc2ccccc2)C(=O)O1 + chlorine, ClCl → O=C1CC(C(Cl)c2ccccc2)C(=O)O1 + hydrogen chloride, Cl | -1.222 |
| O=C1CC(Cc2ccccc2)C(=O)O1 + chlorine, ClCl → O=C1OC(=O)C(Cc2ccccc2)C1Cl + hydrogen chloride, Cl | -1.081 |
| O=C1CC(Cc2ccccc2)C(=O)O1 + nitric acid, O[N+](=O)[O-] → O=C1CC(Cc2cccc([N+](=O)[O-])c2)C(=O)O1 + water, O | -1.294 |
| N#Cc1cccc(OCC(N)=O)c1 + chlorine, ClCl → N#Cc1cccc(OCC(N)=O)c1Cl + hydrogen chloride, Cl | -1.143 |
| N#Cc1cccc(OCC(N)=O)c1 + methane, C → CCOc1cccc(C#N)c1 + formamide, NC=O | 0.274 |
| N#Cc1cccc(OCC(N)=O)c1 + chlorine, ClCl → N#Cc1ccc(Cl)c(OCC(N)=O)c1 + hydrogen chloride, Cl | -1.200 |
| N#Cc1cccc(OCC(N)=O)c1 + chlorine, ClCl → N#Cc1cccc(OC(Cl)C(N)=O)c1 + hydrogen chloride, Cl | -1.193 |
| COC(=O)c1ccc(Cc2ccccc2)[nH]1 + nitric acid, O[N+](=O)[O-] → COC(=O)c1ccc(Cc2cccc([N+](=O)[O-])c2)[nH]1 + water, O | -1.310 |
| COC(=O)c1ccc(Cc2ccccc2)[nH]1 + methane, C → COC(=O)c1ccc(C)[nH]1 + toluene, Cc1ccccc1 | 0.120 |
| COC(=O)c1ccc(Cc2ccccc2)[nH]1 + chlorine, ClCl → COC(=O)c1cc(Cl)c(Cc2ccccc2)[nH]1 + hydrogen chloride, Cl | -1.211 |
| COC(=O)c1ccc(Cc2ccccc2)[nH]1 + methane, C → methyl formate, COC=O + Cc1ccc(Cc2ccccc2)[nH]1 | 0.564 |
| C=CC(=N)CSC + hydrogen peroxide, OO → C=CC(=N)CS(C)=O + water, O | -2.236 |
| C=CC(=N)CSC + hydrogen bromide, Br → CSCC(=N)CCBr | -0.693 |
| C=CC(=N)CSC + methane, C → ethylene, C=C + CSCC(C)=N | 0.256 |
| C=CC(=N)CSC + 1,3-butadiene, C=CC=C → CSCC(=N)C1CC=CCC1 | -1.622 |
| CN=C(C)OC(F)(F)F + hydrogen, [H][H] → CNC(C)OC(F)(F)F | -0.994 |
| CN=C(C)OC(F)(F)F + chlorine, ClCl → CC(=NCCl)OC(F)(F)F + hydrogen chloride, Cl | -1.239 |
| CN=C(C)OC(F)(F)F + methane, C → ethane, CC + CN=COC(F)(F)F | 0.311 |
| CN=C(C)OC(F)(F)F + chlorine, ClCl → CN=C(CCl)OC(F)(F)F + hydrogen chloride, Cl | -1.012 |
| NS(=O)(=O)C1CC(B(O)O)OCO1 + chlorine, ClCl → NS(=O)(=O)C1CC(Cl)(B(O)O)OCO1 + hydrogen chloride, Cl | -1.438 |
| NS(=O)(=O)C1CC(B(O)O)OCO1 + chlorine, ClCl → NS(=O)(=O)C1OCOC(B(O)O)C1Cl + hydrogen chloride, Cl | -1.185 |
| O=C(C=CO)Cc1ccc([N+](=O)[O-])cc1 + hydrogen, [H][H] → O=C(CCO)Cc1ccc([N+](=O)[O-])cc1 | -0.697 |
| O=C(C=CO)Cc1ccc([N+](=O)[O-])cc1 + hydrogen cyanide, C#N → N#CC(O)(C=CO)Cc1ccc([N+](=O)[O-])cc1 | -0.032 |
| O=C(C=CO)Cc1ccc([N+](=O)[O-])cc1 + 1,3-butadiene, C=CC=C → O=C(Cc1ccc([N+](=O)[O-])cc1)C1CC=CCC1O | -1.228 |
| O=C(C=CO)Cc1ccc([N+](=O)[O-])cc1 + chlorine, ClCl → O=C(C=CO)C(Cl)c1ccc([N+](=O)[O-])cc1 + hydrogen chloride, Cl | -1.125 |
| CN(C)CN(C)C(=O)CS + chlorine, ClCl → CN(CCl)CN(C)C(=O)CS + hydrogen chloride, Cl | -1.419 |
| CN(C)CN(C)C(=O)CS + chlorine, ClCl → CN(C)CN(CCl)C(=O)CS + hydrogen chloride, Cl | -1.278 |
| CN(C)CN(C)C(=O)CS + methane, C → CC(=O)N(C)CN(C)C + methanethiol, CS | 0.123 |
| CN(C)CN(C)C(=O)CS + water, O → CNCN(C)C + O=C(O)CS | 0.342 |
| O=CC(O)C=CC(=O)CO + water, O → O=C(C=CC(O)C(O)O)CO | -0.395 |
| O=CC(O)C=CC(=O)CO + chlorine, ClCl → O=CC(O)C=CC(=O)C(O)Cl + hydrogen chloride, Cl | -1.350 |
| O=CC(O)C=CC(=O)CO + methanol, CO → COC(O)C(O)C=CC(=O)CO | -0.499 |
| O=CC(O)C=CC(=O)CO + hydrogen cyanide, C#N → N#CC(O)(C=CC(O)C=O)CO | -0.243 |
| OCCC1NCCCC(OC(O)c2cccc3cccnc23)N1 + nitric acid, O[N+](=O)[O-] → O=[N+]([O-])c1ccc2cccc(C(O)OC3CCCNC(CCO)N3)c2n1 + water, O | -1.209 |
| OCCC1NCCCC(OC(O)c2cccc3cccnc23)N1 → O=C(OC1CCCNC(CCO)N1)c1cccc2cccnc12 + hydrogen, [H][H] | 0.411 |
| OCCC1NCCCC(OC(O)c2cccc3cccnc23)N1 + methane, C → CC1NCCCC(OC(O)c2cccc3cccnc23)N1 + ethanol, CCO | 0.314 |
| OCCC1NCCCC(OC(O)c2cccc3cccnc23)N1 → C=CC1NCCCC(OC(O)c2cccc3cccnc23)N1 + water, O | 0.615 |
| CC(O)(S)C#N → C=C(S)C#N + water, O | 0.415 |
| CC(O)(S)C#N + methane, C → hydrogen cyanide, C#N + CC(C)(O)S | 0.048 |
| CC(O)(S)C#N + methane, C → ethane, CC + N#CC(O)S | 0.329 |
| CC(O)(S)C#N + chlorine, ClCl → N#CC(O)(S)CCl + hydrogen chloride, Cl | -1.093 |